Deprotonation enthalpies of FC(F)C1=NNCC1, computed (isolated molecules, 298.15 K, machine-learned potential, ±0.5 kcal/mol)

| ion formed | atom | deprotonation enthalpy (kcal/mol) |
| --- | --- | --- |
| FC(F)C1=N[N-]CC1 | N | 359.1 |